Computed tautomeric equilibria (gas phase, 298.15 K, ±0.018 eV):

| tautomer A | tautomer B | ΔH (A to B) (eV) | ΔG (A to B) (eV) |
| --- | --- | --- | --- |
| N=c1ccc(C2CC2)n[nH]1 | Nc1ccc(C2CC2)nn1 | -0.363 | -0.366 |
| N=C1C=CC(C=O)N=N1 | Nc1ccc(C=O)nn1 | -1.591 | -1.570 |
| N=C1C=CC(=CO)N=N1 | Nc1ccc(C=O)nn1 | -1.151 | -1.165 |
| N=c1ccc(C=O)n[nH]1 | Nc1ccc(C=O)nn1 | -0.299 | -0.304 |